## Geometry and vibrations, calculated (gas phase, Å, at the energy minimum)

### C=C[C@H]1C[C@@H](N)CO1, C6H11NO

19
C=C[C@H]1C[C@@H](N)CO1 C6H11NO
C -2.5043 -0.3130 -0.1242
C -1.7379 0.7737 -0.0670
C -0.3702 0.8911 -0.6696
C 0.7400 1.1244 0.3789
C 1.4249 -0.2373 0.4746
N 0.7490 -1.0691 1.4635
C 1.2836 -0.7058 -0.9685
O -0.0270 -0.3134 -1.3547
H -3.4787 -0.3281 0.3411
H -2.1677 -1.1983 -0.6442
H -2.0919 1.6632 0.4431
H -0.3801 1.7141 -1.3917
H 1.4451 1.8726 0.0209
H 0.3479 1.4429 1.3417
H 2.4717 -0.1427 0.7620
H 1.1383 -2.0035 1.4612
H -0.2318 -1.1588 1.2239
H 1.3555 -1.7861 -1.0829
H 2.0335 -0.2258 -1.6082

Harmonic vibrations (cm^-1): 57, 120, 175, 258, 276, 351, 398, 407, 566, 621, 734, 791, 797, 853, 907, 922, 950, 960, 998, 1020, 1023, 1059, 1087, 1128, 1159, 1171, 1216, 1267, 1306, 1316, 1324, 1328, 1375, 1391, 1424, 1444, 1493, 1519, 1666, 1692, 2994, 3008, 3071, 3084, 3101, 3134, 3149, 3161, 3251, 3487, 3575
Zero-point energy: 4.560 eV
Entropy at 298.15 K (vibrations below 60 cm^-1 counted as 60): 365.8 J/(mol K)
Rotational constants (GHz): 3.139, 1.753, 1.630

### Cl[C@H]1CCc2cccnc2NC1, C9H11ClN2

23
Cl[C@H]1CCc2cccnc2NC1 C9H11ClN2
Cl -0.2704 -1.6440 3.6423
C -0.0492 -1.4868 1.8664
C -1.3337 -0.9607 1.2604
C -1.2735 -0.8821 -0.2660
C -0.4442 0.2326 -0.8366
C -1.0000 1.1778 -1.6866
C -0.1933 2.1190 -2.3172
C 1.1699 2.0631 -2.0822
N 1.7336 1.1908 -1.2416
C 0.9432 0.3153 -0.6220
N 1.5852 -0.5798 0.2391
C 1.1628 -0.6010 1.6385
H 0.1626 -2.4897 1.5004
H -2.1456 -1.6275 1.5504
H -1.5526 0.0223 1.6828
H -2.2895 -0.7744 -0.6464
H -0.8904 -1.8324 -0.6503
H -2.0656 1.1558 -1.8776
H -0.6070 2.8575 -2.9871
H 1.8471 2.7481 -2.5748
H 2.5782 -0.4069 0.1715
H 0.9417 0.4036 2.0168
H 1.9908 -1.0005 2.2198

Harmonic vibrations (cm^-1): 60, 117, 190, 198, 260, 262, 316, 327, 407, 418, 470, 531, 553, 592, 612, 724, 763, 801, 803, 821, 849, 885, 922, 960, 970, 989, 1033, 1072, 1096, 1109, 1127, 1163, 1195, 1202, 1237, 1254, 1282, 1299, 1319, 1326, 1351, 1380, 1398, 1404, 1462, 1480, 1487, 1493, 1508, 1523, 1633, 1644, 3004, 3023, 3044, 3085, 3090, 3104, 3116, 3174, 3179, 3214, 3562
Zero-point energy: 5.199 eV
Entropy at 298.15 K (vibrations below 60 cm^-1 counted as 60): 409.0 J/(mol K)
Rotational constants (GHz): 2.079, 0.470, 0.408

### CSCC(=O)C[C@H](O)c1ccc(Cl)cc1, C11H13ClO2S

28
CSCC(=O)C[C@H](O)c1ccc(Cl)cc1 C11H13ClO2S
C 2.1359 -0.4211 -1.2002
S 1.2815 -1.9969 -1.3850
C -0.0602 -1.4953 -2.4900
C -0.9269 -0.4758 -1.7986
O -0.8637 0.6996 -2.1089
C -1.8420 -0.9618 -0.6977
C -2.0714 0.0923 0.3915
O -2.7506 1.2117 -0.1293
C -0.7693 0.4559 1.0848
C -0.0284 -0.5312 1.7366
C 1.1799 -0.2327 2.3516
C 1.6510 1.0733 2.3138
Cl 3.1691 1.4519 3.0581
C 0.9260 2.0759 1.6879
C -0.2841 1.7599 1.0776
H 1.5109 0.3163 -0.7010
H 2.4572 -0.0477 -2.1698
H 3.0085 -0.6222 -0.5829
H 0.3350 -1.0776 -3.4136
H -0.6220 -2.4062 -2.6970
H -1.4418 -1.8830 -0.2759
H -2.8049 -1.1976 -1.1596
H -2.7423 -0.3401 1.1358
H -2.2586 1.4784 -0.9164
H -0.3877 -1.5516 1.7635
H 1.7537 -0.9989 2.8518
H 1.3032 3.0878 1.6779
H -0.8583 2.5366 0.5952

Harmonic vibrations (cm^-1): 37, 50, 56, 76, 107, 121, 146, 169, 191, 213, 252, 282, 303, 321, 346, 409, 416, 460, 502, 524, 552, 610, 635, 644, 680, 718, 740, 770, 785, 824, 844, 864, 908, 937, 966, 983, 986, 997, 1017, 1035, 1101, 1108, 1120, 1128, 1186, 1198, 1223, 1233, 1253, 1277, 1312, 1326, 1355, 1364, 1400, 1429, 1446, 1452, 1463, 1471, 1484, 1530, 1620, 1646, 1743, 3040, 3047, 3058, 3063, 3108, 3134, 3142, 3148, 3180, 3204, 3210, 3219, 3730
Zero-point energy: 5.990 eV
Entropy at 298.15 K (vibrations below 60 cm^-1 counted as 60): 521.2 J/(mol K)
Rotational constants (GHz): 0.686, 0.346, 0.270

### O=C[C@H]1CCCC[C@H]2CCC[C@H](O)CC[C@@H]21, C14H24O2

40
O=C[C@H]1CCCC[C@H]2CCC[C@H](O)CC[C@@H]21 C14H24O2
O -1.5418 -3.0135 0.1763
C -0.5418 -2.9297 0.8466
C 0.3786 -1.7295 0.9131
C 1.6543 -2.1756 0.1691
C 2.9398 -1.5370 0.6794
C 3.0807 -0.0533 0.3777
C 1.9274 0.8145 0.8739
C 0.6035 0.7464 0.0978
C 0.7849 0.9957 -1.3988
C -0.5238 1.0603 -2.1939
C -1.6590 1.8971 -1.5933
C -2.6561 1.1957 -0.6616
O -3.8548 1.9649 -0.8127
C -2.2851 1.1352 0.8237
C -1.4688 -0.0800 1.2808
C -0.3038 -0.4756 0.3684
H -0.1932 -3.8023 1.4324
H 0.6391 -1.6004 1.9713
H 1.7584 -3.2605 0.2718
H 1.5222 -1.9853 -0.8993
H 3.7901 -2.0684 0.2467
H 2.9958 -1.6924 1.7612
H 4.0032 0.3034 0.8410
H 3.2099 0.0898 -0.6971
H 1.7372 0.5962 1.9302
H 2.2570 1.8560 0.8406
H 0.0478 1.6117 0.4623
H 1.4128 0.2218 -1.8463
H 1.3252 1.9397 -1.5238
H -0.2842 1.4730 -3.1753
H -0.8968 0.0528 -2.3908
H -2.2722 2.2611 -2.4177
H -1.2654 2.7849 -1.0904
H -2.8338 0.1787 -1.0342
H -4.5037 1.6272 -0.1927
H -1.7978 2.0736 1.0948
H -3.2183 1.1187 1.3934
H -2.1428 -0.9323 1.3705
H -1.0825 0.1257 2.2851
H -0.7424 -0.7883 -0.5802

Harmonic vibrations (cm^-1): 55, 66, 91, 116, 139, 168, 207, 217, 225, 249, 288, 297, 301, 310, 346, 348, 373, 397, 435, 442, 473, 483, 530, 562, 597, 666, 759, 773, 812, 830, 838, 863, 883, 892, 911, 920, 960, 966, 992, 1006, 1016, 1035, 1039, 1060, 1088, 1094, 1113, 1124, 1127, 1142, 1156, 1159, 1175, 1198, 1226, 1242, 1253, 1267, 1271, 1282, 1296, 1301, 1317, 1322, 1335, 1347, 1359, 1366, 1377, 1383, 1390, 1391, 1396, 1408, 1411, 1414, 1419, 1422, 1434, 1437, 1483, 1486, 1488, 1491, 1495, 1498, 1505, 1508, 1511, 1777, 2900, 2985, 2999, 3008, 3009, 3010, 3012, 3016, 3025, 3030, 3032, 3034, 3048, 3054, 3058, 3063, 3065, 3066, 3072, 3078, 3082, 3088, 3093, 3840
Zero-point energy: 9.936 eV
Entropy at 298.15 K (vibrations below 60 cm^-1 counted as 60): 510.5 J/(mol K)
Rotational constants (GHz): 0.752, 0.398, 0.314

### O=C[C@H]1CCCC[C@H]2CCC[C@@H](O)CC[C@H]21, C14H24O2

40
O=C[C@H]1CCCC[C@H]2CCC[C@@H](O)CC[C@H]21 C14H24O2
O 1.7929 2.3452 -1.2647
C 2.4248 1.5636 -0.5962
C 1.8970 0.2683 -0.0251
C 2.3698 0.1121 1.4283
C 2.7425 -1.3152 1.8240
C 1.7851 -2.3896 1.3033
C 0.3103 -1.9826 1.2476
C -0.1092 -1.3103 -0.0669
C -1.6268 -1.4592 -0.2331
C -2.2684 -0.8312 -1.4756
C -2.8538 0.5790 -1.3339
C -1.8905 1.7467 -1.4904
O -2.6777 2.8303 -1.9950
C -1.1915 2.2068 -0.2178
C -0.4308 1.1495 0.5881
C 0.3826 0.1369 -0.2456
H 3.4909 1.7626 -0.3707
H 2.4084 -0.5007 -0.6241
H 3.2349 0.7569 1.6071
H 1.5867 0.4800 2.0907
H 2.7844 -1.3626 2.9139
H 3.7506 -1.5405 1.4692
H 1.8967 -3.2762 1.9290
H 2.0882 -2.6971 0.2993
H 0.0524 -1.3426 2.0979
H -0.2991 -2.8822 1.3580
H 0.3520 -1.8924 -0.8753
H -2.1377 -1.0884 0.6604
H -1.8232 -2.5336 -0.2521
H -1.5628 -0.8518 -2.3122
H -3.0939 -1.4798 -1.7723
H -3.5952 0.7129 -2.1224
H -3.3914 0.6678 -0.3852
H -1.1450 1.4821 -2.2476
H -2.1140 3.6061 -2.0343
H -0.4975 3.0012 -0.4996
H -1.9579 2.6537 0.4205
H 0.2202 1.6865 1.2793
H -1.1363 0.6098 1.2217
H 0.2322 0.3781 -1.2981

Harmonic vibrations (cm^-1): 69, 75, 84, 122, 123, 162, 168, 208, 227, 241, 257, 275, 296, 307, 344, 352, 365, 414, 431, 448, 477, 494, 529, 541, 616, 695, 736, 746, 800, 818, 841, 844, 871, 906, 920, 940, 958, 976, 1004, 1011, 1027, 1041, 1053, 1064, 1081, 1085, 1102, 1119, 1130, 1139, 1164, 1170, 1180, 1197, 1229, 1244, 1255, 1268, 1274, 1285, 1293, 1294, 1304, 1316, 1330, 1338, 1361, 1364, 1376, 1380, 1384, 1390, 1392, 1397, 1404, 1408, 1421, 1424, 1428, 1453, 1481, 1487, 1490, 1493, 1493, 1497, 1507, 1512, 1519, 1774, 2899, 2970, 2981, 3003, 3015, 3017, 3020, 3022, 3026, 3027, 3030, 3036, 3047, 3056, 3061, 3064, 3068, 3071, 3077, 3078, 3084, 3089, 3095, 3832
Zero-point energy: 9.930 eV
Entropy at 298.15 K (vibrations below 60 cm^-1 counted as 60): 513.2 J/(mol K)
Rotational constants (GHz): 0.786, 0.403, 0.297

### C#CCc1ccc([Si](C)(C)C)[nH]1, C10H15NSi

27
C#CCc1ccc([Si](C)(C)C)[nH]1 C10H15NSi
C 2.7618 3.0312 1.5886
C 3.0784 1.9035 1.3037
C 3.4136 0.5316 0.9228
C 2.1989 -0.2872 0.5966
C 2.0279 -1.6512 0.5438
C 0.6906 -1.8856 0.1321
C 0.0652 -0.6647 -0.0566
Si -1.6727 -0.2854 -0.5815
C -1.6797 0.4791 -2.2872
C -2.6222 -1.8895 -0.5906
C -2.4316 0.9275 0.6223
N 1.0209 0.2914 0.2289
H 2.5062 4.0254 1.8593
H 4.0873 0.5663 0.0637
H 3.9625 0.0543 1.7343
H 2.7781 -2.3882 0.7757
H 0.2256 -2.8475 -0.0074
H -1.2540 -0.2055 -3.0214
H -2.6941 0.7287 -2.6032
H -1.0898 1.3970 -2.3101
H -3.6542 -1.7220 -0.9023
H -2.6391 -2.3430 0.4007
H -2.1777 -2.6057 -1.2825
H -2.4375 0.5242 1.6351
H -1.8759 1.8672 0.6422
H -3.4601 1.1632 0.3435
H 0.8715 1.2851 0.2496

Harmonic vibrations (cm^-1): 8, 31, 69, 78, 121, 150, 166, 172, 178, 191, 199, 220, 261, 297, 316, 360, 405, 480, 544, 629, 640, 643, 663, 663, 676, 702, 704, 731, 772, 773, 786, 859, 863, 864, 866, 947, 953, 973, 1013, 1058, 1166, 1227, 1242, 1286, 1288, 1291, 1295, 1314, 1394, 1457, 1459, 1461, 1468, 1469, 1474, 1477, 1479, 1495, 1609, 2176, 3024, 3025, 3030, 3038, 3088, 3101, 3105, 3112, 3114, 3116, 3118, 3234, 3250, 3461, 3644
Zero-point energy: 6.014 eV
Entropy at 298.15 K (vibrations below 60 cm^-1 counted as 60): 512.2 J/(mol K)
Rotational constants (GHz): 1.346, 0.471, 0.394